## Calculated proton affinities (gas phase, 298.15 K, ±0.5 kcal/mol)

### CSc1ccc(CN)s1

ion formed: atom, proton affinity (kcal/mol)
CSc1ccc(C[NH3+])s1: N, 219.4
C[SH+]c1ccc(CN)s1: S, 203.9

### C=CC(=C)CC(=O)O

C=CC(=C)CC(O)=[OH+]: O, 197.8

### CCc1cnc(C)nc1

CCc1cnc(C)[nH+]c1: N, 221.8

### CNCO

C[NH2+]CO: N, 217.9

### CCNC(=O)CN(C)C

CCNC(=O)C[NH+](C)C: N, 231.8
CCNC(=[OH+])CN(C)C: O, 223.7

### CC(C)(O)CC(=O)O

CC(C)(O)CC(O)=[OH+]: O, 205.5

### OCC=NCC(F)(F)F

OCC=[NH+]CC(F)(F)F: N, 214.4

### CC(=O)N=CC(N)=O

CC(=O)[NH+]=CC(N)=O: N, 207.6
CC(=O)N=CC(N)=[OH+]: O, 203.6
CC(=[OH+])N=CC(N)=O: O, 194.8

### C=CC(=C)OC(F)(F)F

C=CC(=C)[OH+]C(F)(F)F: O, 163.2

### CC(CCl)C(=O)OO

CC(CCl)C(=[OH+])OO: O, 190.4

### SCc1cnsc1

SCc1c[nH+]sc1: N, 211.7
[SH2+]Cc1cnsc1: S, 186.6

### O=C(O)NB(O)O

OB(O)NC(O)=[OH+]: O, 200.3
O=C([OH2+])NB(O)O: O, 173.8
O=C(O)NB(O)[OH2+]: O, 173.1